Calculated tautomers (gas phase, 298.15 K, from a machine-learned potential, ±0.3 kcal/mol)

tautomer A: tautomer B | ΔH (A to B) (kcal/mol) | ΔG (A to B) (kcal/mol)
- C#CC1NC1=CO: C#CC1NC1C=O | -20.5 | -20.1
- O=C1CC=NN1: Oc1ccn[nH]1 | 2.2 | 2.3
- Oc1cc[nH]n1: Oc1ccn[nH]1 | 4.0 | 3.7
- O=c1cc[nH][nH]1: Oc1ccn[nH]1 | -3.5 | -3.9
- OC1=NN=CC1: Oc1ccn[nH]1 | -11.8 | -12.0
- C=Cc1cccc(=S)[nH]1: C=Cc1cccc(S)n1 | -1.4 | -1.6
- N#CC=C(O)OCBr: N#CCC(=O)OCBr | -15.9 | -16.2